A relaxed molecule: calculated positions (Å); atoms in the order of the SMILES, hydrogens last

C#CC/C=C(/O)C[Si](C)(C)C

Double bond: C4=C5
Triple bond: C1#C2

27
C#CC/C=C(/O)C[Si](C)(C)C
C 0.204 -3.941 1.247
C -0.364 -2.909 1.503
C -1.031 -1.645 1.828
C -0.053 -0.575 2.225
C 0.034 0.634 1.658
O 0.958 1.560 2.070
C -0.764 1.172 0.520
Si 0.059 0.894 -1.162
C -0.867 1.919 -2.421
C 1.845 1.416 -1.086
C -0.060 -0.916 -1.601
H 0.700 -4.850 1.017
H -1.741 -1.832 2.639
H -1.617 -1.329 0.965
H 0.626 -0.821 3.034
H 1.497 1.169 2.762
H -1.760 0.729 0.496
H -0.892 2.246 0.675
H -1.925 1.653 -2.448
H -0.461 1.765 -3.422
H -0.794 2.982 -2.191
H 1.939 2.464 -0.798
H 2.392 0.823 -0.351
H 2.328 1.284 -2.056
H 0.427 -1.109 -2.559
H -1.099 -1.238 -1.690
H 0.420 -1.545 -0.851